Effects of one substituent (calculated, isolated molecules, 298.15 K, ±0.5 kcal/mol)

Bond dissociation enthalpy

| substituent | molecule | product | bond dissociation enthalpy (kcal/mol) |
| --- | --- | --- | --- |
| vinyl | C=CCCCS | [CH2]C=C + [CH2]CS | 74.2 |
| phenyl | SCCCc1ccccc1 | [CH2]CS + [CH2]c1ccccc1 | 77.2 |
| dimethylamino | CN(C)CCCS | [CH2]N(C)C + [CH2]CS | 81.1 |
| methylthio | CSCCCS | [CH2]SC + [CH2]CS | 81.4 |
| mercapto | SCCCS | [CH2]S + [CH2]CS | 82.9 |
| acetyl | CC(=O)CCCS | [CH2]C(C)=O + [CH2]CS | 84.0 |
| cyclopropyl | SCCCC1CC1 | [CH2]CS + [CH2]C1CC1 | 85.7 |
| hydroxy | OCCCS | [CH2]O + [CH2]CS | 85.7 |
| carboxy | O=C(O)CCCS | [CH2]C(=O)O + [CH2]CS | 85.8 |
| carbamoyl | NC(=O)CCCS | [CH2]C(N)=O + [CH2]CS | 85.9 |
| isopropyl | CC(C)CCCS | [CH2]C(C)C + [CH2]CS | 88.0 |
| tert-butyl | CC(C)(C)CCCS | [CH2]C(C)(C)C + [CH2]CS | 88.1 |
| ethyl | CCCCCS | [CH2]CC + [CH2]CS | 88.1 |
| H | CCCS | [CH3] + [CH2]CS | 88.8 |
| benzyl | SCCCCc1ccccc1 | [CH2]CS + [CH2]Cc1ccccc1 | 88.9 |
| bromo | SCCCBr | [CH2]CS + [CH2]Br | 89.7 |
| cyanomethyl | N#CCCCCS | [CH2]CC#N + [CH2]CS | 89.9 |
| fluoro | FCCCS | [CH2]F + [CH2]CS | 91.3 |
| trifluoromethyl | FC(F)(F)CCCS | [CH2]C(F)(F)F + [CH2]CS | 92.0 |
| methylsulfonyl | CS(=O)(=O)CCCS | [CH2]S(C)(=O)=O + [CH2]CS | 92.9 |

| substituent | molecule | product | bond dissociation enthalpy (kcal/mol) |
| --- | --- | --- | --- |
| vinyl | C=CCOCOCC(F)F | [CH2]C=C + [O]COCC(F)F | 70.1 |
| mercapto | FC(F)COCOCS | [O]COCC(F)F + [CH2]S | 79.5 |
| H | COCOCC(F)F | [CH3] + [O]COCC(F)F | 83.3 |
| methoxymethyl | COCCOCOCC(F)F | [CH2]COC + [O]COCC(F)F | 85.0 |
| fluoromethyl | FCCOCOCC(F)F | [CH2]CF + [O]COCC(F)F | 85.3 |
| phenoxy | FC(F)COCOCOc1ccccc1 | [O]COCC(F)F + [CH2]Oc1ccccc1 | 87.8 |

Deprotonation enthalpy

| substituent | molecule | product | deprotonation enthalpy (kcal/mol) |
| --- | --- | --- | --- |
| nitro | CSc1cccc(CC[N+](=O)[O-])c1 | CSc1cccc(C[CH-][N+](=O)[O-])c1 | 348.4 |
| formyl | CSc1cccc(CCC=O)c1 | CSc1cccc(C[CH-]C=O)c1 | 354.3 |
| acetyl | CSc1cccc(CCC(C)=O)c1 | CSc1cccc(C[CH-]C(C)=O)c1 | 357.3 |
| carboxy | CSc1cccc(CCC(=O)O)c1 | CSc1cccc(C[CH-]C(=O)O)c1 | 360.4 |
| methylsulfonyl | CSc1cccc(CCS(C)(=O)=O)c1 | CSc1cccc(C[CH-]S(C)(=O)=O)c1 | 363.4 |
| methoxycarbonyl | COC(=O)CCc1cccc(SC)c1 | COC(=O)[CH-]Cc1cccc(SC)c1 | 363.4 |
| carbamoyl | CSc1cccc(CCC(N)=O)c1 | CSc1cccc(C[CH-]C(N)=O)c1 | 366.3 |
| cyano | CSc1cccc(CCC#N)c1 | CSc1cccc(C[CH-]C#N)c1 | 366.7 |